Bond dissociation enthalpy by substituent (computed, isolated molecules, 298.15 K, machine-learned potential, ±0.03 eV)

| substituent | molecule | product | bond dissociation enthalpy (eV) |
| --- | --- | --- | --- |
| acetyl | CC(=O)CNC(=O)CC(=O)O | [CH2]C(C)=O + [NH]C(=O)CC(=O)O | 4.089 |
| ethyl | CCCNC(=O)CC(=O)O | [CH2]CC + [NH]C(=O)CC(=O)O | 4.293 |
| cyclopropyl | O=C(O)CC(=O)NCC1CC1 | [NH]C(=O)CC(=O)O + [CH2]C1CC1 | 4.180 |
| nitro | O=C(O)CC(=O)NC[N+](=O)[O-] | [NH]C(=O)CC(=O)O + [CH2][N+](=O)[O-] | 4.309 |
| vinyl | C=CCNC(=O)CC(=O)O | [CH2]C=C + [NH]C(=O)CC(=O)O | 3.620 |
| chloro | O=C(O)CC(=O)NCCl | [NH]C(=O)CC(=O)O + [CH2]Cl | 4.207 |
| H | CNC(=O)CC(=O)O | [CH3] + [NH]C(=O)CC(=O)O | 4.224 |
| acetoxy | CC(=O)OCNC(=O)CC(=O)O | [CH2]OC(C)=O + [NH]C(=O)CC(=O)O | 4.380 |

| substituent | molecule | product | bond dissociation enthalpy (eV) |
| --- | --- | --- | --- |
| acetoxy | CC(=O)OCNS(=O)(=O)c1cccc(CN)c1 | [CH2]OC(C)=O + [NH]S(=O)(=O)c1cccc(CN)c1 | 4.112 |
| hydroxymethyl | NCc1cccc(S(=O)(=O)NCCO)c1 | [NH]S(=O)(=O)c1cccc(CN)c1 + [CH2]CO | 3.985 |
| ethyl | CCCNS(=O)(=O)c1cccc(CN)c1 | [CH2]CC + [NH]S(=O)(=O)c1cccc(CN)c1 | 3.915 |
| acetamido | CC(=O)NCNS(=O)(=O)c1cccc(CN)c1 | [CH2]NC(C)=O + [NH]S(=O)(=O)c1cccc(CN)c1 | 3.902 |
| cyclopropyl | NCc1cccc(S(=O)(=O)NCC2CC2)c1 | [NH]S(=O)(=O)c1cccc(CN)c1 + [CH2]C1CC1 | 3.824 |
| trifluoromethyl | NCc1cccc(S(=O)(=O)NCC(F)(F)F)c1 | [NH]S(=O)(=O)c1cccc(CN)c1 + [CH2]C(F)(F)F | 3.884 |
| mercapto | NCc1cccc(S(=O)(=O)NCS)c1 | [NH]S(=O)(=O)c1cccc(CN)c1 + [CH2]S | 3.599 |
| nitro | NCc1cccc(S(=O)(=O)NC[N+](=O)[O-])c1 | [NH]S(=O)(=O)c1cccc(CN)c1 + [CH2][N+](=O)[O-] | 3.988 |